## Isomers, calculated (isolated molecules, 298.15 K)

### C8H10N2O4 (±3 kJ/mol)

isomer: enthalpy above the lowest of these (kJ/mol)
O=C[C@@H](c1nnco1)[C@H](O)C[C@@H]1CO1: 0
O=C(Oc1cnon1)[C@@H]1CCCCO1: 28

### C6H12FNO (±0.8 kJ/mol)

OC[C@@H]1C[C@@H](F)CCN1: 5
OC[C@@H]1C[C@H](F)CCN1: 0

### C18H24OS (±4 kJ/mol)

O=C(C[C@@H]1CCCC[C@H]2CSCC[C@H]21)c1ccccc1: 33
Cc1cccc(CC(=O)[C@@]23CCCC[C@@H]2SCC3)c1C: 0
CCO/C=C/[C@@H]1CCc2c(cc3c(c2C)CCCS3)C1: 86
c1cc2c(c(OC[C@@H]3SC[C@H]4CCC[C@H]43)c1)CCCC2: 37
CC(C)c1ccccc1CC(=O)[C@@H]1C[C@@H]2CC[C@@H]2CS1: 103

### C8H9NO6 (±1 kJ/mol)

COC(=O)[C@@H]1C(=O)NC(=O)[C@@H]1OC(C)=O: 8
COC(=O)[C@@H]1C(=O)NC(=O)[C@H]1OC(C)=O: 0

### C7H11NO4 (±0.9 kJ/mol)

CO[C@@H]1C(=O)NC(=O)[C@@H]1CCO: 7
CO[C@@H]1C(=O)NC(=O)[C@H]1CCO: 0

### C10H8BNO4S (±3 kJ/mol)

O=C(OB(O)c1nccs1)Oc1ccccc1: 0
O=[N+]([O-])c1ccc(-c2ccc(B(O)O)s2)cc1: 225